Reaction enthalpies from bond strengths (calculated, isolated molecules, 298.15 K, bond dissociation enthalpies in kJ/mol, from a machine-learned potential, ±2 kJ/mol)

N#Cc1ccc(C(F)(F)F)nc1 + hydrogen fluoride (F) -> N#Cc1ccc(F)nc1 + fluoroform (FC(F)F): ΔH 27.7 kJ/mol
  broken: C-C in N#Cc1ccc(C(F)(F)F)nc1 432.4, F-H in hydrogen fluoride (F) 570.3
  formed: C-F in N#Cc1ccc(F)nc1 528.9, C-H in fluoroform (FC(F)F) 446.1